Computed tautomeric equilibria (gas phase, 298.15 K, from a machine-learned potential, ±0.4 kcal/mol):

{"tautomer_a": "C=CCCC(=O)CC#N", "tautomer_b": "C=CCCC(O)=CC#N", "delta_h_a_to_b_kcal_per_mol": 3.1, "delta_g_a_to_b_kcal_per_mol": 3.2, "b_at_equilibrium": "<1"}
{"tautomer_a": "C=CCCC(=O)CC#N", "tautomer_b": "C=CCC=C(O)CC#N", "delta_h_a_to_b_kcal_per_mol": 8.1, "delta_g_a_to_b_kcal_per_mol": 8.4, "b_at_equilibrium": "<1"}
{"tautomer_a": "C#CCCC(=N)O", "tautomer_b": "C#CCCC(N)=O", "delta_h_a_to_b_kcal_per_mol": -11.8, "delta_g_a_to_b_kcal_per_mol": -13.3, "b_at_equilibrium": ">99"}
{"tautomer_a": "C#CCCC(=N)O", "tautomer_b": "C#CCC=C(N)O", "delta_h_a_to_b_kcal_per_mol": 11.5, "delta_g_a_to_b_kcal_per_mol": 11.1, "b_at_equilibrium": "<1"}
{"tautomer_a": "CC(=O)C1COC(F)C1", "tautomer_b": "C=C(O)C1COC(F)C1", "delta_h_a_to_b_kcal_per_mol": 10.6, "delta_g_a_to_b_kcal_per_mol": 12.1, "b_at_equilibrium": "<1"}
{"tautomer_a": "CC(=O)C1COC(F)C1", "tautomer_b": "CC(O)=C1COC(F)C1", "delta_h_a_to_b_kcal_per_mol": 9.7, "delta_g_a_to_b_kcal_per_mol": 10.2, "b_at_equilibrium": "<1"}
{"tautomer_a": "CN=CO", "tautomer_b": "CNC=O", "delta_h_a_to_b_kcal_per_mol": -11.2, "delta_g_a_to_b_kcal_per_mol": -12.1, "b_at_equilibrium": ">99"}